## Bond lengths and angles (computed, gas phase, atoms numbered as in the SMILES, hydrogens last)

### O=C(C[C@@H]1CO1)C[C@H](O)Cl

bond,length (Å)
O1=C2,1.216
C2-C3,1.509
C3-C4,1.507
C4-C5,1.460
C5-O6,1.431
C2-C7,1.515
C7-C8,1.519
C8-O9,1.369
C8-Cl10,1.833
O6-C4,1.430

angle,value (degrees)
O1-C2-C3,121.2
O1-C2-C7,121.2
C3-C2-C7,117.6
C2-C3-C4,111.5
C3-C4-C5,120.8
C3-C4-O6,115.9
C5-C4-O6,59.3
C4-C5-O6,59.3
C5-O6-C4,61.4
C2-C7-C8,112.2
C7-C8-O9,114.2
C7-C8-Cl10,107.2
O9-C8-Cl10,111.4

### O=C(C[C@@H]1CO1)C[C@@H](O)F

bond,length (Å)
O1=C2,1.216
C2-C3,1.504
C3-C4,1.498
C4-C5,1.457
C5-O6,1.433
C2-C7,1.515
C7-C8,1.520
C8-O9,1.364
C8-F10,1.397
O6-C4,1.427

angle,value (degrees)
O1-C2-C3,121.8
O1-C2-C7,121.1
C3-C2-C7,117.2
C2-C3-C4,113.1
C3-C4-C5,121.1
C3-C4-O6,115.2
C5-C4-O6,59.6
C4-C5-O6,59.2
C5-O6-C4,61.2
C2-C7-C8,111.8
C7-C8-O9,114.2
C7-C8-F10,106.2
O9-C8-F10,110.3

### O=C(CC(O)O)CC1CC1

bond,length (Å)
O1=C2,1.216
C2-C3,1.515
C3-C4,1.524
C4-O5,1.390
C4-O6,1.416
C2-C7,1.505
C7-C8,1.498
C8-C9,1.502
C9-C10,1.505
C10-C8,1.498

angle,value (degrees)
O1-C2-C3,120.1
O1-C2-C7,122.6
C3-C2-C7,117.3
C2-C3-C4,109.1
C3-C4-O5,113.0
C3-C4-O6,105.5
O5-C4-O6,111.7
C2-C7-C8,114.1
C7-C8-C9,118.9
C7-C8-C10,118.8
C9-C8-C10,60.2
C8-C9-C10,59.8
C9-C10-C8,60.0